Conformers, computed (gas phase, atoms numbered as in the SMILES, hydrogens last, ±0.004 eV)

**O=C(Oc1ccc(Br)nc1)[C@H]1NC[C@@H](CSc2cccnn2)S1**

| conformer | shape | ΔE (eV) |
| --- | --- | --- |
| 1 | O1-C2-O3-C4 -6°; C2-O3-C4-C5 -56°; O1-C2-C11-N12 -20°; C13-C14-C15-S16 -66°; C14-C15-S16-C17 -76°; hydrogen bond N12-H···O1 2.21 Å | 0.000 |
| 2 | O1-C2-O3-C4 -7°; C2-O3-C4-C5 -55°; O1-C2-C11-N12 -22°; C13-C14-C15-S16 178°; C14-C15-S16-C17 76° | 0.094 |
| 3 | O1-C2-O3-C4 -7°; C2-O3-C4-C5 -59°; O1-C2-C11-N12 -28°; C13-C14-C15-S16 -61°; C14-C15-S16-C17 -77° | 0.100 |
| 4 | O1-C2-O3-C4 -8°; C2-O3-C4-C5 -61°; O1-C2-C11-N12 -10°; C13-C14-C15-S16 175°; C14-C15-S16-C17 76° | 0.152 |
| 5 | O1-C2-O3-C4 9°; C2-O3-C4-C5 128°; O1-C2-C11-N12 165°; C13-C14-C15-S16 -65°; C14-C15-S16-C17 99° | 0.166 |

**O=C(CCCl)[C@H]1CO1**

| conformer | shape | ΔE (eV) |
| --- | --- | --- |
| 1 | O1-C2-C3-C4 -7°; C2-C3-C4-Cl5 179°; O1-C2-C6-C7 127° | 0.000 |
| 2 | O1-C2-C3-C4 111°; C2-C3-C4-Cl5 -60°; O1-C2-C6-C7 118° | 0.062 |
| 3 | O1-C2-C3-C4 3°; C2-C3-C4-Cl5 -179°; O1-C2-C6-C7 -37° | 0.081 |

**CSC/C=C/Cl**

| conformer | shape | ΔE (eV) |
| --- | --- | --- |
| 1 | C1-S2-C3-C4 -66°; S2-C3-C4-C5 114° | 0.000 |
| 2 | C1-S2-C3-C4 -72°; S2-C3-C4-C5 -11° | 0.060 |
| 3 | C1-S2-C3-C4 -171°; S2-C3-C4-C5 -112° | 0.071 |
| 4 | C1-S2-C3-C4 -71°; S2-C3-C4-C5 -115° | 0.073 |
| 5 | C1-S2-C3-C4 180°; S2-C3-C4-C5 0° | 0.109 |

**CSC/C=C\Cl**

| conformer | shape | ΔE (eV) |
| --- | --- | --- |
| 1 | C1-S2-C3-C4 67°; S2-C3-C4-C5 -110° | 0.000 |
| 2 | C1-S2-C3-C4 172°; S2-C3-C4-C5 112° | 0.085 |
| 3 | C1-S2-C3-C4 -71°; S2-C3-C4-C5 -114° | 0.090 |